**Calculated conformers (isolated molecules, atoms numbered as in the SMILES, hydrogens last, ±0.1 kcal/mol)**

**CN(C)CC(=O)/C=C/C[N+](=O)[O-]**

conformer  shape                                                                                         relative energy (kcal/mol)
1          C1-N2-C4-C5 -69°; N2-C4-C5-O6 142°; C4-C5-C7-C8 176°; C7-C8-C9-N10 122°; C8-C9-N10-O11 61°    0.00
2          C1-N2-C4-C5 -69°; N2-C4-C5-O6 145°; C4-C5-C7-C8 175°; C7-C8-C9-N10 120°; C8-C9-N10-O11 70°    0.01
3          C1-N2-C4-C5 -68°; N2-C4-C5-O6 143°; C4-C5-C7-C8 179°; C7-C8-C9-N10 0°; C8-C9-N10-O11 89°      0.04
4          C1-N2-C4-C5 -169°; N2-C4-C5-O6 -140°; C4-C5-C7-C8 177°; C7-C8-C9-N10 123°; C8-C9-N10-O11 65°  0.11
5          C1-N2-C4-C5 -64°; N2-C4-C5-O6 125°; C4-C5-C7-C8 2°; C7-C8-C9-N10 124°; C8-C9-N10-O11 -123°    0.20

**CN(C)CC(=O)/C=C\C[N+](=O)[O-]**

conformer  shape                                                                                          relative energy (kcal/mol)
1          C1-N2-C4-C5 -170°; N2-C4-C5-O6 -140°; C4-C5-C7-C8 -177°; C7-C8-C9-N10 173°; C8-C9-N10-O11 36°  0.00
2          C1-N2-C4-C5 -69°; N2-C4-C5-O6 144°; C4-C5-C7-C8 174°; C7-C8-C9-N10 -168°; C8-C9-N10-O11 150°   0.02
3          C1-N2-C4-C5 -68°; N2-C4-C5-O6 140°; C4-C5-C7-C8 -178°; C7-C8-C9-N10 178°; C8-C9-N10-O11 -151°  0.03
4          C1-N2-C4-C5 169°; N2-C4-C5-O6 141°; C4-C5-C7-C8 179°; C7-C8-C9-N10 -176°; C8-C9-N10-O11 -166°  0.08

**CN(C)C/C=C/C(=O)CC#N**

conformer  shape                                                                    relative energy (kcal/mol)
1          C1-N2-C4-C5 -65°; N2-C4-C5-C6 136°; C5-C6-C7-O8 -172°; C6-C7-C9-C10 60°  0.00
2          C1-N2-C4-C5 167°; N2-C4-C5-C6 126°; C5-C6-C7-O8 175°; C6-C7-C9-C10 -62°  0.40
3          C1-N2-C4-C5 68°; N2-C4-C5-C6 -129°; C5-C6-C7-O8 2°; C6-C7-C9-C10 40°     0.69
4          C1-N2-C4-C5 -67°; N2-C4-C5-C6 132°; C5-C6-C7-O8 -1°; C6-C7-C9-C10 40°    0.76
5          C1-N2-C4-C5 168°; N2-C4-C5-C6 129°; C5-C6-C7-O8 180°; C6-C7-C9-C10 180°  1.20

**CN(C)C/C=C\C(=O)CC#N**

conformer  shape                                                                   relative energy (kcal/mol)
1          C1-N2-C4-C5 157°; N2-C4-C5-C6 -17°; C5-C6-C7-O8 113°; C6-C7-C9-C10 27°  0.00
2          C1-N2-C4-C5 168°; N2-C4-C5-C6 165°; C5-C6-C7-O8 9°; C6-C7-C9-C10 37°    1.18
3          C1-N2-C4-C5 70°; N2-C4-C5-C6 -162°; C5-C6-C7-O8 -13°; C6-C7-C9-C10 38°  1.26
4          C1-N2-C4-C5 168°; N2-C4-C5-C6 166°; C5-C6-C7-O8 9°; C6-C7-C9-C10 178°   1.96

**CN(C)C/C=C/C(=O)CC(=O)O**

conformer  shape                                                                                                                            relative energy (kcal/mol)
1          C1-N2-C4-C5 -160°; N2-C4-C5-C6 12°; C5-C6-C7-O8 -179°; C6-C7-C9-C10 -180°; C7-C9-C10-O11 -180°; hydrogen bond O12-H···O8 1.70 Å  0.00
2          C1-N2-C4-C5 67°; N2-C4-C5-C6 -132°; C5-C6-C7-O8 1°; C6-C7-C9-C10 174°; C7-C9-C10-O11 -174°; hydrogen bond O12-H···O8 1.72 Å      0.25
3          C1-N2-C4-C5 172°; N2-C4-C5-C6 130°; C5-C6-C7-O8 -175°; C6-C7-C9-C10 70°; C7-C9-C10-O11 7°                                        0.41
4          C1-N2-C4-C5 -160°; N2-C4-C5-C6 12°; C5-C6-C7-O8 175°; C6-C7-C9-C10 -65°; C7-C9-C10-O11 115°                                      0.79
5          C1-N2-C4-C5 163°; N2-C4-C5-C6 -12°; C5-C6-C7-O8 2°; C6-C7-C9-C10 63°; C7-C9-C10-O11 -6°                                          0.95

**CN(C)C/C=C\C(=O)CC(=O)O**

conformer  shape                                                                                                                            relative energy (kcal/mol)
1          C1-N2-C4-C5 -156°; N2-C4-C5-C6 36°; C5-C6-C7-O8 80°; C6-C7-C9-C10 140°; C7-C9-C10-O11 -141°; hydrogen bond O12-H···O8 1.77 Å     0.00
2          C1-N2-C4-C5 -167°; N2-C4-C5-C6 -162°; C5-C6-C7-O8 -12°; C6-C7-C9-C10 -169°; C7-C9-C10-O11 170°; hydrogen bond O12-H···O8 1.72 Å  1.01
3          C1-N2-C4-C5 -70°; N2-C4-C5-C6 160°; C5-C6-C7-O8 16°; C6-C7-C9-C10 -63°; C7-C9-C10-O11 1°                                         2.22
4          C1-N2-C4-C5 -172°; N2-C4-C5-C6 59°; C5-C6-C7-O8 57°; C6-C7-C9-C10 135°; C7-C9-C10-O11 138°; hydrogen bond O12-H···N2 1.81 Å      2.23
5          C1-N2-C4-C5 -71°; N2-C4-C5-C6 141°; C5-C6-C7-O8 26°; C6-C7-C9-C10 70°; C7-C9-C10-O11 9°                                          2.39